## Bonds broken and formed (computed, isolated molecules, 298.15 K, bond dissociation enthalpies in kcal/mol, machine-learned potential, ±0.5 kcal/mol)

CS(=O)(=O)CC(N)CC(=O)O + hydrogen sulfide, S → O=C(O)CS + CS(=O)(=O)CCN
Broken: C-C in CS(=O)(=O)CC(N)CC(=O)O 77.2, S-H in hydrogen sulfide, S 90.9
Formed: C-S in O=C(O)CS 68.7, C-H in CS(=O)(=O)CCN 88.4
ΔH = 168.1 - 157.1 = 11.0 kcal/mol